**Bond dissociation enthalpy by substituent (calculated, gas phase, 298.15 K, ±0.5 kcal/mol)**

substituent	molecule	product	bond dissociation enthalpy (kcal/mol)
isopropyl	CC(C)C1C=C1S(C)(=O)=O	CC(C)C1[C]=C1S(C)(=O)=O + [H]	109.3
ethynyl	C#CC1C=C1S(C)(=O)=O	C#CC1[C]=C1S(C)(=O)=O + [H]	110.0
phenyl	CS(=O)(=O)C1=CC1c1ccccc1	CS(=O)(=O)C1=[C]C1c1ccccc1 + [H]	108.0
acetyl	CC(=O)C1C=C1S(C)(=O)=O	CC(=O)C1[C]=C1S(C)(=O)=O + [H]	111.8
formyl	CS(=O)(=O)C1=CC1C=O	CS(=O)(=O)C1=[C]C1C=O + [H]	112.1
cyclopropyl	CS(=O)(=O)C1=CC1C1CC1	CS(=O)(=O)C1=[C]C1C1CC1 + [H]	108.5
amino	CS(=O)(=O)C1=CC1N	CS(=O)(=O)C1=[C]C1N + [H]	103.5
H	CS(=O)(=O)C1=CC1	CS(=O)(=O)C1=[C]C1 + [H]	111.4